**Computed vibrations (isolated molecules, harmonic)**

c1ccc(NC[C@@H]2[C@@H]3NCO[C@H]23)cc1, C11H14N2O

Harmonic vibrations (cm^-1): 36, 42, 88, 106, 189, 200, 243, 252, 346, 403, 415, 489, 528, 590, 603, 627, 647, 704, 712, 733, 764, 786, 806, 833, 869, 893, 901, 927, 951, 976, 993, 994, 1012, 1033, 1049, 1064, 1080, 1096, 1115, 1130, 1140, 1146, 1171, 1184, 1200, 1219, 1266, 1270, 1282, 1313, 1337, 1344, 1362, 1384, 1404, 1436, 1466, 1470, 1524, 1533, 1537, 1542, 1638, 1657, 2997, 3041, 3082, 3132, 3149, 3166, 3183, 3185, 3192, 3196, 3206, 3212, 3503, 3580
Zero-point energy: 627 kJ/mol
Entropy at 298.15 K (vibrations below 60 cm^-1 counted as 60): 448.3 J/(mol K)
Rotational constants (GHz): 1.912, 0.323, 0.312

CCO[C@@H]1[C@H]2C[C@@](/C=N/O)([Si](C)(C)C)S[C@H]21, C11H21NO2SSi

Harmonic vibrations (cm^-1): 23, 34, 56, 65, 79, 94, 120, 137, 139, 154, 164, 172, 184, 190, 200, 221, 243, 248, 250, 285, 292, 323, 355, 375, 384, 387, 434, 501, 532, 608, 638, 683, 687, 703, 714, 767, 772, 789, 822, 842, 864, 867, 870, 886, 898, 922, 928, 947, 966, 984, 1013, 1060, 1075, 1089, 1108, 1155, 1157, 1179, 1189, 1204, 1246, 1260, 1284, 1290, 1292, 1298, 1304, 1311, 1331, 1396, 1421, 1430, 1456, 1459, 1461, 1461, 1467, 1470, 1476, 1482, 1493, 1509, 1533, 1674, 2998, 3026, 3027, 3030, 3034, 3051, 3054, 3099, 3108, 3108, 3111, 3112, 3114, 3116, 3118, 3123, 3132, 3137, 3184, 3199, 3845
Zero-point energy: 805 kJ/mol
Entropy at 298.15 K (vibrations below 60 cm^-1 counted as 60): 617.0 J/(mol K)
Rotational constants (GHz): 0.670, 0.242, 0.207

C[S@@](=O)COCOCO, C4H10O4S

Harmonic vibrations (cm^-1): 39, 90, 123, 157, 188, 215, 253, 265, 326, 341, 359, 484, 512, 630, 672, 706, 799, 900, 936, 954, 966, 1010, 1053, 1095, 1119, 1152, 1170, 1202, 1287, 1301, 1329, 1340, 1358, 1432, 1439, 1457, 1460, 1476, 1499, 1516, 1535, 3024, 3039, 3042, 3050, 3099, 3106, 3112, 3156, 3170, 3526
Zero-point energy: 404 kJ/mol
Entropy at 298.15 K (vibrations below 60 cm^-1 counted as 60): 414.9 J/(mol K)
Rotational constants (GHz): 2.134, 1.061, 0.891

CP(C)[C@]1(O)CC[C@](N)(Cl)CC1, C8H17ClNOP

Harmonic vibrations (cm^-1): 48, 63, 149, 172, 190, 194, 199, 213, 248, 270, 279, 315, 328, 354, 357, 366, 385, 409, 415, 455, 512, 525, 581, 690, 719, 733, 780, 807, 826, 834, 869, 896, 926, 960, 966, 972, 980, 1018, 1065, 1090, 1134, 1143, 1177, 1212, 1227, 1269, 1309, 1320, 1325, 1344, 1355, 1380, 1398, 1401, 1417, 1467, 1469, 1471, 1476, 1481, 1485, 1487, 1495, 1668, 3032, 3034, 3037, 3049, 3052, 3064, 3092, 3100, 3105, 3115, 3118, 3123, 3132, 3134, 3516, 3605, 3788
Zero-point energy: 653 kJ/mol
Entropy at 298.15 K (vibrations below 60 cm^-1 counted as 60): 483.3 J/(mol K)
Rotational constants (GHz): 1.291, 0.456, 0.413

CC(C)N1CCNCC1, C7H16N2

Harmonic vibrations (cm^-1): 66, 119, 220, 234, 250, 275, 282, 317, 393, 422, 472, 481, 522, 594, 767, 816, 870, 875, 915, 925, 941, 951, 1011, 1081, 1082, 1097, 1133, 1145, 1165, 1185, 1200, 1221, 1223, 1281, 1309, 1344, 1356, 1359, 1371, 1400, 1401, 1419, 1423, 1438, 1486, 1488, 1491, 1498, 1499, 1502, 1507, 1510, 1519, 2948, 2955, 2966, 2967, 3030, 3037, 3041, 3072, 3083, 3084, 3093, 3110, 3115, 3118, 3129, 3537
Zero-point energy: 611 kJ/mol
Entropy at 298.15 K (vibrations below 60 cm^-1 counted as 60): 390.8 J/(mol K)
Rotational constants (GHz): 3.059, 1.071, 0.967

c1nc2nnncc2s1, C4H2N4S

Harmonic vibrations (cm^-1): 172, 209, 372, 398, 492, 525, 558, 634, 673, 762, 804, 826, 876, 901, 944, 963, 1081, 1156, 1250, 1321, 1330, 1400, 1504, 1533, 1572, 3199, 3226
Zero-point energy: 172 kJ/mol
Entropy at 298.15 K (vibrations below 60 cm^-1 counted as 60): 333.8 J/(mol K)
Rotational constants (GHz): 3.391, 1.382, 0.982